# Conformers, calculated (isolated molecules, atoms numbered as in the SMILES, hydrogens last, ±0.4 kJ/mol)

## C=C(CO/C=C\c1ccc([N+](=O)[O-])cc1)C(C)=O

conformer	shape	relative energy (kJ/mol)
1	C1-C2-C3-O4 -3°; C2-C3-O4-C5 -84°; C3-O4-C5-C6 163°; C5-C6-C7-C8 5°; C9-C10-N11-O12 1°	0.0
2	C1-C2-C3-O4 3°; C2-C3-O4-C5 -169°; C3-O4-C5-C6 -176°; C5-C6-C7-C8 10°; C9-C10-N11-O12 180°	2.4
3	C1-C2-C3-O4 107°; C2-C3-O4-C5 108°; C3-O4-C5-C6 -179°; C5-C6-C7-C8 0°; C9-C10-N11-O12 1°	4.5
4	C1-C2-C3-O4 106°; C2-C3-O4-C5 108°; C3-O4-C5-C6 178°; C5-C6-C7-C8 2°; C9-C10-N11-O12 -1°	4.6

## C=C(CO/C=C\c1ccc([N+](=O)[O-])cc1)C(F)F

conformer	shape	relative energy (kJ/mol)
1	C1-C2-C3-O4 -7°; C2-C3-O4-C5 -79°; C3-O4-C5-C6 170°; C5-C6-C7-C8 1°; C9-C10-N11-O12 180°	0.0
2	C1-C2-C3-O4 3°; C2-C3-O4-C5 -177°; C3-O4-C5-C6 -179°; C5-C6-C7-C8 -172°; C9-C10-N11-O12 178°	3.7
3	C1-C2-C3-O4 120°; C2-C3-O4-C5 164°; C3-O4-C5-C6 172°; C5-C6-C7-C8 177°; C9-C10-N11-O12 -1°	4.9
4	C1-C2-C3-O4 -121°; C2-C3-O4-C5 -169°; C3-O4-C5-C6 -175°; C5-C6-C7-C8 -178°; C9-C10-N11-O12 179°	4.9
5	C1-C2-C3-O4 123°; C2-C3-O4-C5 169°; C3-O4-C5-C6 180°; C5-C6-C7-C8 172°; C9-C10-N11-O12 1°	5.0

## C=C(CO/C=C/c1ccc([N+](=O)[O-])cc1)C(N)=O

conformer	shape	relative energy (kJ/mol)
1	C1-C2-C3-O4 119°; C2-C3-O4-C5 -177°; C3-O4-C5-C6 -2°; C5-C6-C7-C8 -23°; C9-C10-N11-O12 -180°	0.0
2	C1-C2-C3-O4 27°; C2-C3-O4-C5 77°; C3-O4-C5-C6 -1°; C5-C6-C7-C8 173°; C9-C10-N11-O12 -178°	0.3
3	C1-C2-C3-O4 131°; C2-C3-O4-C5 -78°; C3-O4-C5-C6 4°; C5-C6-C7-C8 26°; C9-C10-N11-O12 0°	1.3
4	C1-C2-C3-O4 -130°; C2-C3-O4-C5 74°; C3-O4-C5-C6 2°; C5-C6-C7-C8 21°; C9-C10-N11-O12 0°	2.0
5	C1-C2-C3-O4 114°; C2-C3-O4-C5 92°; C3-O4-C5-C6 -176°; C5-C6-C7-C8 161°; C9-C10-N11-O12 -179°	2.4

## C=C(CO/C=C\c1ccc([N+](=O)[O-])cc1)[C@@H]1CO1

conformer	shape	relative energy (kJ/mol)
1	C1-C2-C3-O4 125°; C2-C3-O4-C5 -68°; C3-O4-C5-C6 168°; C5-C6-C7-C8 -173°; C9-C10-N11-O12 0°	0.0
2	C1-C2-C3-O4 124°; C2-C3-O4-C5 -67°; C3-O4-C5-C6 171°; C5-C6-C7-C8 8°; C9-C10-N11-O12 178°	0.0
3	C1-C2-C3-O4 -126°; C2-C3-O4-C5 -174°; C3-O4-C5-C6 177°; C5-C6-C7-C8 2°; C9-C10-N11-O12 179°	0.6
4	C1-C2-C3-O4 -127°; C2-C3-O4-C5 70°; C3-O4-C5-C6 -167°; C5-C6-C7-C8 179°; C9-C10-N11-O12 180°	4.6
5	C1-C2-C3-O4 -122°; C2-C3-O4-C5 71°; C3-O4-C5-C6 -171°; C5-C6-C7-C8 179°; C9-C10-N11-O12 0°	4.7

## C=C(CO/C=C\c1ccc([N+](=O)[O-])cc1)[S@@](C)=O

conformer	shape	relative energy (kJ/mol)
1	C1-C2-C3-O4 117°; C2-C3-O4-C5 -67°; C3-O4-C5-C6 166°; C5-C6-C7-C8 13°; C9-C10-N11-O12 -1°	0.0
2	C1-C2-C3-O4 -115°; C2-C3-O4-C5 -110°; C3-O4-C5-C6 175°; C5-C6-C7-C8 4°; C9-C10-N11-O12 179°	0.8
3	C1-C2-C3-O4 113°; C2-C3-O4-C5 171°; C3-O4-C5-C6 176°; C5-C6-C7-C8 173°; C9-C10-N11-O12 -179°	4.5
4	C1-C2-C3-O4 118°; C2-C3-O4-C5 169°; C3-O4-C5-C6 175°; C5-C6-C7-C8 171°; C9-C10-N11-O12 1°	4.6
5	C1-C2-C3-O4 -122°; C2-C3-O4-C5 175°; C3-O4-C5-C6 149°; C5-C6-C7-C8 -31°; C9-C10-N11-O12 2°	5.7

## C=C(CO/C=C\c1ccccc1)N(C)C

conformer	shape	relative energy (kJ/mol)
1	C1-C2-C3-O4 -108°; C2-C3-O4-C5 68°; C3-O4-C5-C6 -164°; C5-C6-C7-C8 173°; C1-C2-N13-C14 7°	0.0
2	C1-C2-C3-O4 109°; C2-C3-O4-C5 -68°; C3-O4-C5-C6 171°; C5-C6-C7-C8 -180°; C1-C2-N13-C14 -6°	0.3
3	C1-C2-C3-O4 102°; C2-C3-O4-C5 173°; C3-O4-C5-C6 -170°; C5-C6-C7-C8 172°; C1-C2-N13-C14 -143°	3.5
4	C1-C2-C3-O4 -101°; C2-C3-O4-C5 -169°; C3-O4-C5-C6 175°; C5-C6-C7-C8 5°; C1-C2-N13-C14 144°	3.6
5	C1-C2-C3-O4 102°; C2-C3-O4-C5 160°; C3-O4-C5-C6 -174°; C5-C6-C7-C8 -6°; C1-C2-N13-C14 -144°	3.9